# Conformers, computed (isolated molecules, atoms numbered as in the SMILES, hydrogens last, from a machine-learned potential, ±0.1 kcal/mol)

## NC(=O)[C@H]1NCO[C@H]1Oc1ccc2ccccc2n1

conformer: shape | ΔE (kcal/mol)
1: H20-N1-C2-O3 -153°; N1-C2-C4-N5 175°; O7-C8-O9-C10 -134°; C8-O9-C10-C11 167°; hydrogen bond N1-H···N19 2.27 Å | 0.00
2: H20-N1-C2-O3 -4°; N1-C2-C4-N5 -6°; O7-C8-O9-C10 -85°; C8-O9-C10-C11 180° | 0.06
3: H20-N1-C2-O3 -167°; N1-C2-C4-N5 16°; O7-C8-O9-C10 -83°; C8-O9-C10-C11 -179° | 1.26

## NC(=O)[C@H]1NCO[C@@H]1Oc1ccc2ccccc2n1

1: H20-N1-C2-O3 -8°; N1-C2-C4-N5 174°; O7-C8-O9-C10 165°; C8-O9-C10-C11 -176°; hydrogen bond N1-H···N19 2.07 Å; hydrogen bond N5-H···O3 2.09 Å | 0.00
2: H20-N1-C2-O3 -2°; N1-C2-C4-N5 19°; O7-C8-O9-C10 -62°; C8-O9-C10-C11 168°; hydrogen bond N5-H···N19 2.14 Å | 3.42
3: H20-N1-C2-O3 -2°; N1-C2-C4-N5 19°; O7-C8-O9-C10 77°; C8-O9-C10-C11 -176° | 3.53